Tautomers, calculated (gas phase, 298.15 K, ±0.7 kcal/mol)

tautomer A	tautomer B	ΔH (A to B) (kcal/mol)	ΔG (A to B) (kcal/mol)
O=[N+]([O-])C=C(O)Nc1cccc([N+](=O)[O-])c1	O=C(C[N+](=O)[O-])Nc1cccc([N+](=O)[O-])c1	-9.9	-10.8
O=[N+]([O-])CC(O)=Nc1cccc([N+](=O)[O-])c1	O=C(C[N+](=O)[O-])Nc1cccc([N+](=O)[O-])c1	-12.0	-12.2
O=[N+]([O-])c1cccc(NC(O)=C=[N+]([O-])O)c1	O=C(C[N+](=O)[O-])Nc1cccc([N+](=O)[O-])c1	-54.2	-54.0
O=[N+]([O-])c1cccc(N=C(O)C=[N+]([O-])O)c1	O=C(C[N+](=O)[O-])Nc1cccc([N+](=O)[O-])c1	-17.3	-17.7
OCc1cccc(NC(O)=Cc2ccccc2)c1	O=C(Cc1ccccc1)Nc1cccc(CO)c1	-21.4	-21.6
OCc1cccc(N=C(O)Cc2ccccc2)c1	O=C(Cc1ccccc1)Nc1cccc(CO)c1	-9.9	-10.7
OC(O)=CC(O)=Nc1cccc(Br)c1	O=C(O)CC(=O)Nc1cccc(Br)c1	-21.2	-22.1
O=C(O)CC(O)=Nc1cccc(Br)c1	O=C(O)CC(=O)Nc1cccc(Br)c1	-12.3	-12.6
O=C(O)C=C(O)Nc1cccc(Br)c1	O=C(O)CC(=O)Nc1cccc(Br)c1	-7.9	-8.9
O=C(C=C(O)O)Nc1cccc(Br)c1	O=C(O)CC(=O)Nc1cccc(Br)c1	-9.0	-10.0
OC(O)=CC(O)=Nc1cccc(C2CC2)c1	O=C(O)CC(=O)Nc1cccc(C2CC2)c1	-20.2	-21.2
O=C(C=C(O)O)Nc1cccc(C2CC2)c1	O=C(O)CC(=O)Nc1cccc(C2CC2)c1	-8.4	-9.3
O=C(O)CC(O)=Nc1cccc(C2CC2)c1	O=C(O)CC(=O)Nc1cccc(C2CC2)c1	-12.6	-12.7
O=C(O)C=C(O)Nc1cccc(C2CC2)c1	O=C(O)CC(=O)Nc1cccc(C2CC2)c1	-8.1	-8.7
O=C(C=C(O)O)Nc1cccc(CO)c1	O=C(O)CC(=O)Nc1cccc(CO)c1	-8.9	-9.8
O=C(O)CC(O)=Nc1cccc(CO)c1	O=C(O)CC(=O)Nc1cccc(CO)c1	-12.1	-12.3
O=C(O)C=C(O)Nc1cccc(CO)c1	O=C(O)CC(=O)Nc1cccc(CO)c1	-7.5	-8.4
OCc1cccc(N=C(O)C=C(O)O)c1	O=C(O)CC(=O)Nc1cccc(CO)c1	-20.8	-21.8
OC(O)=CC(O)=Nc1cccc(F)c1	O=C(O)CC(=O)Nc1cccc(F)c1	-21.1	-22.0
O=C(C=C(O)O)Nc1cccc(F)c1	O=C(O)CC(=O)Nc1cccc(F)c1	-9.0	-10.0
O=C(O)CC(O)=Nc1cccc(F)c1	O=C(O)CC(=O)Nc1cccc(F)c1	-12.9	-13.0
O=C(O)C=C(O)Nc1cccc(F)c1	O=C(O)CC(=O)Nc1cccc(F)c1	-8.0	-8.8
O=C(O)C=C(O)NC1=CC(=S)CC=C1	O=C(O)CC(=O)Nc1cccc(S)c1	-30.3	-31.4
O=C(C=C(O)O)N=C1C=CCC(=S)C1	O=C(O)CC(=O)Nc1cccc(S)c1	-41.7	-42.8
O=C(O)CC(=O)N=C1C=CCC(S)=C1	O=C(O)CC(=O)Nc1cccc(S)c1	-29.1	-29.2
O=C(C=C(O)O)N=C1C=CC=C(S)C1	O=C(O)CC(=O)Nc1cccc(S)c1	-38.3	-38.9
O=C(C=CO)Nc1cccc(-c2ccccc2)c1	O=CCC(=O)Nc1cccc(-c2ccccc2)c1	1.9	1.1
O=CC=C(O)Nc1cccc(-c2ccccc2)c1	O=CCC(=O)Nc1cccc(-c2ccccc2)c1	-4.0	-4.9
OC=CC(O)=Nc1cccc(-c2ccccc2)c1	O=CCC(=O)Nc1cccc(-c2ccccc2)c1	-8.9	-10.0
O=CCC(O)=Nc1cccc(-c2ccccc2)c1	O=CCC(=O)Nc1cccc(-c2ccccc2)c1	-11.6	-11.8
O=CC=C(O)Nc1cccc(C(=O)O)c1	O=CCC(=O)Nc1cccc(C(=O)O)c1	-4.8	-5.8
O=CCC(O)=Nc1cccc(C(=O)O)c1	O=CCC(=O)Nc1cccc(C(=O)O)c1	-12.2	-12.4
O=C(C=CO)Nc1cccc(C(=O)O)c1	O=CCC(=O)Nc1cccc(C(=O)O)c1	2.1	1.1
O=C(O)c1cccc(N=C(O)C=CO)c1	O=CCC(=O)Nc1cccc(C(=O)O)c1	-9.7	-10.6
O=C(C=CO)Nc1cccc(C2CC2)c1	O=CCC(=O)Nc1cccc(C2CC2)c1	2.1	1.2
O=CCC(O)=Nc1cccc(C2CC2)c1	O=CCC(=O)Nc1cccc(C2CC2)c1	-12.6	-12.3
O=CC=C(O)Nc1cccc(C2CC2)c1	O=CCC(=O)Nc1cccc(C2CC2)c1	-3.8	-4.9
OC=CC(O)=Nc1cccc(C2CC2)c1	O=CCC(=O)Nc1cccc(C2CC2)c1	-9.8	-10.6
OC=CC(O)=Nc1cccc(CO)c1	O=CCC(=O)Nc1cccc(CO)c1	-9.0	-10.1
O=CC=C(O)Nc1cccc(CO)c1	O=CCC(=O)Nc1cccc(CO)c1	-4.3	-5.3
O=C(C=CO)Nc1cccc(CO)c1	O=CCC(=O)Nc1cccc(CO)c1	2.1	1.2
O=CCC(O)=Nc1cccc(CO)c1	O=CCC(=O)Nc1cccc(CO)c1	-13.1	-13.1
O=Cc1cccc(NC(O)=CBr)c1	O=Cc1cccc(NC(=O)CBr)c1	-23.4	-23.4
O=Cc1cccc(N=C(O)CBr)c1	O=Cc1cccc(NC(=O)CBr)c1	-12.6	-13.0